Conformers, computed (isolated molecules, atoms numbered as in the SMILES, hydrogens last, machine-learned potential, ±0.004 eV)

O=C(Nc1nnc[nH]1)C1CCCCCC1

conformer	shape	ΔE (eV)
1	O1-C2-N3-C4 1°; C2-N3-C4-N5 179°; O1-C2-C9-C10 42°; hydrogen bond N8-H···O1 2.06 Å	0.000
2	O1-C2-N3-C4 -2°; C2-N3-C4-N5 -179°; O1-C2-C9-C10 92°; hydrogen bond N8-H···O1 2.06 Å	0.012
3	O1-C2-N3-C4 2°; C2-N3-C4-N5 179°; O1-C2-C9-C10 -76°; hydrogen bond N8-H···O1 2.05 Å	0.037
4	O1-C2-N3-C4 0°; C2-N3-C4-N5 -180°; O1-C2-C9-C10 -121°; hydrogen bond N8-H···O1 2.07 Å	0.046
5	O1-C2-N3-C4 0°; C2-N3-C4-N5 -179°; O1-C2-C9-C10 9°; hydrogen bond N8-H···O1 2.07 Å	0.047

C[Si](C)(C)[C@@H]1CC[C@H](C=O)CC1

conformer	shape	ΔE (eV)
1	C1-Si2-C5-C6 -59°; C7-C8-C9-O10 -134°; Si2 on C5 equatorial; C9 on C8 axial	0.000
2	C1-Si2-C5-C6 -58°; C7-C8-C9-O10 118°; Si2 on C5 equatorial; C9 on C8 axial	0.105
3	C1-Si2-C5-C6 56°; C7-C8-C9-O10 -5°	0.219
4	C1-Si2-C5-C6 -168°; C7-C8-C9-O10 -115°	0.219
5	C1-Si2-C5-C6 70°; C7-C8-C9-O10 -1°	0.224

C=C(C)C[C@H](Br)CN

conformer	shape	ΔE (eV)
1	C1-C2-C4-C5 -120°; C2-C4-C5-Br6 180°; C4-C5-C7-N8 56°; C5-C7-N8-H19 -64°	0.000
2	C1-C2-C4-C5 127°; C2-C4-C5-Br6 -59°; C4-C5-C7-N8 -177°; C5-C7-N8-H19 -58°	0.006
3	C1-C2-C4-C5 -109°; C2-C4-C5-Br6 -173°; C4-C5-C7-N8 56°; C5-C7-N8-H19 -172°	0.006
4	C1-C2-C4-C5 127°; C2-C4-C5-Br6 -59°; C4-C5-C7-N8 -173°; C5-C7-N8-H19 -67°	0.007
5	C1-C2-C4-C5 128°; C2-C4-C5-Br6 -59°; C4-C5-C7-N8 57°; C5-C7-N8-H19 68°	0.025

O=C[C@H](/C=C/c1cccs1)CF

conformer	shape	ΔE (eV)
1	O1-C2-C3-C4 119°; C2-C3-C4-C5 113°; C4-C5-C6-C7 -179°; C2-C3-C11-F12 -173°	0.000
2	O1-C2-C3-C4 -137°; C2-C3-C4-C5 107°; C4-C5-C6-C7 179°; C2-C3-C11-F12 61°	0.035
3	O1-C2-C3-C4 9°; C2-C3-C4-C5 138°; C4-C5-C6-C7 179°; C2-C3-C11-F12 -57°	0.037
4	O1-C2-C3-C4 117°; C2-C3-C4-C5 110°; C4-C5-C6-C7 2°; C2-C3-C11-F12 -175°	0.048
5	O1-C2-C3-C4 -113°; C2-C3-C4-C5 -107°; C4-C5-C6-C7 179°; C2-C3-C11-F12 55°	0.064

O=C[C@H](/C=C\c1cccs1)CF

conformer	shape	ΔE (eV)
1	O1-C2-C3-C4 -117°; C2-C3-C4-C5 95°; C4-C5-C6-C7 -28°; C2-C3-C11-F12 62°	0.000
2	O1-C2-C3-C4 119°; C2-C3-C4-C5 99°; C4-C5-C6-C7 -32°; C2-C3-C11-F12 -176°	0.028
3	O1-C2-C3-C4 -120°; C2-C3-C4-C5 93°; C4-C5-C6-C7 -26°; C2-C3-C11-F12 178°	0.051
4	O1-C2-C3-C4 -168°; C2-C3-C4-C5 52°; C4-C5-C6-C7 22°; C2-C3-C11-F12 -176°	0.071

CC/C=C/C(=O)OCCOC

conformer	shape	ΔE (eV)
1	C1-C2-C3-C4 0°; C3-C4-C5-O6 0°; C4-C5-O7-C8 180°; C5-O7-C8-C9 -81°; O7-C8-C9-O10 -67°	0.000
2	C1-C2-C3-C4 -119°; C3-C4-C5-O6 0°; C4-C5-O7-C8 -179°; C5-O7-C8-C9 82°; O7-C8-C9-O10 67°	0.006
3	C1-C2-C3-C4 119°; C3-C4-C5-O6 0°; C4-C5-O7-C8 -179°; C5-O7-C8-C9 180°; O7-C8-C9-O10 -71°	0.016
4	C1-C2-C3-C4 -119°; C3-C4-C5-O6 1°; C4-C5-O7-C8 -179°; C5-O7-C8-C9 -180°; O7-C8-C9-O10 -70°	0.016
5	C1-C2-C3-C4 1°; C3-C4-C5-O6 1°; C4-C5-O7-C8 -179°; C5-O7-C8-C9 -83°; O7-C8-C9-O10 -173°	0.018